# Bonds broken and formed (computed, gas phase, 298.15 K, bond dissociation enthalpies in kJ/mol, machine-learned potential, ±2 kJ/mol)

NC(=O)CCC(=O)O + CCl (chloromethane) → CNC(=O)CCC(=O)O + Cl (hydrogen chloride): ΔH -9.5 kJ/mol
  broken: N-H in NC(=O)CCC(=O)O 471.6, C-Cl in CCl (chloromethane) 349.7
  formed: N-C in CNC(=O)CCC(=O)O 399.7, H-Cl in Cl (hydrogen chloride) 431.1